Relaxed molecules, calculated positions (Å). Atoms in the order of the SMILES, hydrogens last

# FC(F)(F)OCCCS

{"atoms": ["F", "C", "F", "F", "O", "C", "C", "C", "S", "H", "H", "H", "H", "H", "H", "H"],
 "positions": [[-2.134, -0.996, 1.231], [-0.945, -0.938, 1.85], [-0.663, -2.142, 2.31], [-1.102, -0.114, 2.892], [0.038, -0.554, 1.033], [-0.115, 0.768, 0.472], [0.99, 0.95, -0.538], [1.005, -0.112, -1.629], [-0.522, -0.209, -2.607], [-1.091, 0.843, -0.003], [-0.043, 1.503, 1.272], [1.954, 0.935, -0.022], [0.868, 1.938, -0.984], [1.787, 0.115, -2.352], [1.215, -1.093, -1.213], [-1.242, -0.892, -1.712]]}

# CC(C)(C)C[C@H](O)COS(C)(=O)=O

{"atoms": ["C", "C", "C", "C", "C", "C", "O", "C", "O", "S", "C", "O", "O", "H", "H", "H", "H", "H", "H", "H", "H", "H", "H", "H", "H", "H", "H", "H", "H", "H", "H"],
 "positions": [[1.259, -2.514, -1.322], [0.076, -1.752, -0.724], [-0.727, -1.134, -1.87], [-0.806, -2.726, 0.052], [0.656, -0.671, 0.205], [-0.285, -0.029, 1.21], [-1.38, 0.565, 0.527], [0.435, 0.983, 2.081], [1.017, 2.06, 1.312], [0.163, 3.355, 0.993], [-0.047, 3.214, -0.744], [0.994, 4.474, 1.26], [-1.109, 3.236, 1.639], [0.913, -3.257, -2.042], [1.825, -3.031, -0.546], [1.937, -1.833, -1.841], [-0.107, -0.439, -2.441], [-1.062, -1.917, -2.552], [-1.597, -0.596, -1.503], [-0.269, -3.156, 0.9], [-1.116, -3.547, -0.596], [-1.706, -2.236, 0.424], [1.114, 0.115, -0.403], [1.463, -1.125, 0.79], [-0.653, -0.798, 1.9], [-1.769, 1.239, 1.094], [-0.238, 1.408, 2.825], [1.278, 0.517, 2.584], [-0.601, 4.093, -1.06], [-0.598, 2.301, -0.95], [0.939, 3.202, -1.2]]}

# O=C(O)c1ccc(F)[nH]1

{"atoms": ["O", "C", "O", "C", "C", "C", "C", "F", "N", "H", "H", "H", "H"],
 "positions": [[-0.265, -0.197, -2.615], [-0.238, 0.563, -1.672], [-0.382, 1.895, -1.794], [-0.048, 0.139, -0.299], [0.015, 0.815, 0.9], [0.221, -0.14, 1.926], [0.274, -1.353, 1.289], [0.451, -2.563, 1.788], [0.114, -1.204, -0.039], [-0.497, 2.062, -2.737], [-0.078, 1.881, 1.014], [0.322, 0.026, 2.982], [0.111, -1.924, -0.741]]}

# Clc1ccc(/C=C\[C@H]2C[C@H]2c2ccco2)cc1

{"atoms": ["Cl", "C", "C", "C", "C", "C", "C", "C", "C", "C", "C", "C", "C", "C", "O", "C", "C", "H", "H", "H", "H", "H", "H", "H", "H", "H", "H", "H", "H", "H"],
 "positions": [[3.509, 4.828, 0.716], [2.939, 3.219, 0.425], [1.608, 2.909, 0.671], [1.156, 1.617, 0.436], [2.019, 0.628, -0.048], [1.56, -0.748, -0.291], [0.385, -1.109, -0.827], [-0.636, -0.191, -1.365], [-1.772, -0.753, -2.176], [-2.056, -0.219, -0.806], [-2.38, -1.147, 0.28], [-2.906, -2.399, 0.326], [-2.941, -2.775, 1.707], [-2.437, -1.722, 2.393], [-2.087, -0.72, 1.543], [3.359, 0.964, -0.259], [3.824, 2.253, -0.035], [0.941, 3.668, 1.054], [0.13, 1.363, 0.66], [2.253, -1.534, -0.014], [0.168, -2.168, -0.902], [-0.284, 0.792, -1.643], [-2.126, -0.186, -3.022], [-1.791, -1.826, -2.3], [-2.542, 0.747, -0.749], [-3.236, -2.976, -0.519], [-3.295, -3.699, 2.129], [-2.267, -1.534, 3.437], [4.046, 0.207, -0.616], [4.858, 2.51, -0.21]]}

# CCCC(=O)/N=C/CCO

{"atoms": ["C", "C", "C", "C", "O", "N", "C", "C", "C", "O", "H", "H", "H", "H", "H", "H", "H", "H", "H", "H", "H", "H", "H"],
 "positions": [[-2.819, 1.306, -1.62], [-2.635, -0.202, -1.519], [-1.585, -0.59, -0.491], [-0.18, -0.245, -0.904], [0.145, 0.094, -2.017], [0.771, -0.432, 0.14], [1.658, 0.475, 0.258], [2.748, 0.39, 1.273], [2.779, -0.928, 2.028], [1.613, -1.129, 2.801], [-1.895, 1.79, -1.93], [-3.122, 1.725, -0.66], [-3.587, 1.557, -2.351], [-2.344, -0.604, -2.489], [-3.58, -0.671, -1.244], [-1.776, -0.117, 0.477], [-1.588, -1.666, -0.298], [1.637, 1.354, -0.392], [2.628, 1.221, 1.975], [3.699, 0.558, 0.759], [2.922, -1.749, 1.32], [3.618, -0.932, 2.721], [0.896, -1.205, 2.164]]}

# F[C@H]1CCC=C1Br

{"atoms": ["F", "C", "C", "C", "C", "C", "Br", "H", "H", "H", "H", "H", "H"],
 "positions": [[-1.992, -0.479, -0.761], [-0.921, 0.409, -0.656], [-0.548, 0.631, 0.807], [0.621, -0.328, 1.098], [1.145, -0.659, -0.271], [0.308, -0.236, -1.218], [0.506, -0.484, -3.063], [-1.224, 1.313, -1.181], [-0.217, 1.662, 0.928], [-1.415, 0.475, 1.444], [0.292, -1.237, 1.603], [1.382, 0.132, 1.728], [2.062, -1.2, -0.455]]}

# CS[C@H](O)[C@@H](O)Cc1ccco1

{"atoms": ["C", "S", "C", "O", "C", "O", "C", "C", "C", "C", "C", "O", "H", "H", "H", "H", "H", "H", "H", "H", "H", "H", "H", "H"],
 "positions": [[-2.998, 1.703, 1.431], [-2.647, 0.816, -0.094], [-0.824, 0.822, -0.023], [-0.29, 2.1, 0.186], [-0.334, 0.235, -1.346], [-0.579, 1.169, -2.391], [1.17, -0.009, -1.339], [1.579, -1.022, -0.338], [2.319, -0.966, 0.798], [2.328, -2.292, 1.344], [1.589, -3.047, 0.5], [1.12, -2.293, -0.533], [-2.707, 1.11, 2.294], [-2.475, 2.654, 1.436], [-4.072, 1.874, 1.458], [-0.507, 0.205, 0.817], [-0.354, 2.556, -0.663], [-0.856, -0.707, -1.536], [-1.531, 1.293, -2.457], [1.679, 0.928, -1.12], [1.461, -0.325, -2.342], [2.797, -0.087, 1.194], [2.819, -2.631, 2.239], [1.313, -4.085, 0.486]]}

# COCCC(=O)/N=C/OC(F)(F)F

{"atoms": ["C", "O", "C", "C", "C", "O", "N", "C", "O", "C", "F", "F", "F", "H", "H", "H", "H", "H", "H", "H", "H"],
 "positions": [[-2.192, 0.596, 1.382], [-1.78, 0.534, 0.034], [-1.525, -0.795, -0.367], [-0.99, -0.752, -1.781], [0.222, 0.135, -1.893], [0.428, 0.889, -2.809], [1.153, -0.048, -0.834], [1.485, 1.0, -0.231], [2.373, 1.033, 0.803], [2.924, -0.138, 1.247], [2.004, -0.978, 1.7], [3.634, -0.746, 0.314], [3.724, 0.184, 2.245], [-1.415, 0.208, 2.047], [-2.383, 1.638, 1.617], [-3.108, 0.018, 1.539], [-0.792, -1.254, 0.305], [-2.444, -1.389, -0.324], [-0.7, -1.759, -2.086], [-1.738, -0.378, -2.476], [1.121, 2.003, -0.43]]}